Distorted molecules: calculated positions (Å) and forces (eV/Å, ±0.009); atoms in the order of the SMILES, hydrogens last

C=C[C@@H](CC(C)=O)C[C@@H](C=C)C(N)=O

Energy above the relaxed shape: 0.590 eV

31
positions, forces
C 1.067 2.488 2.570 -0.782 -2.086 -0.403
C 0.398 1.304 2.367 0.927 1.950 0.934
C -0.054 0.741 1.087 -1.431 -0.043 -1.819
C 0.102 1.735 -0.100 0.610 -0.663 0.332
C -0.698 1.511 -1.358 -1.514 -0.685 0.426
C -0.177 2.270 -2.589 -2.516 -2.210 0.169
O -1.744 0.831 -1.345 1.965 1.324 -0.541
C 0.690 -0.563 0.823 -0.532 -0.782 -0.955
C -0.027 -1.610 -0.100 -0.828 1.121 -0.597
C 0.884 -2.747 -0.402 -0.142 -0.646 0.930
C 1.381 -3.058 -1.592 -0.263 0.568 0.639
C -1.344 -2.087 0.589 4.501 -1.720 2.590
N -2.454 -1.666 0.089 -1.387 0.532 -1.131
O -1.219 -2.809 1.605 -0.732 0.949 -1.524
H 1.360 3.122 1.736 -0.096 -0.023 0.319
H 1.400 2.717 3.571 -0.028 0.250 -0.088
H 0.167 0.667 3.218 0.148 0.182 0.049
H -1.159 0.496 1.139 1.053 0.300 0.182
H 1.164 1.846 -0.380 -0.300 -0.044 0.145
H -0.213 2.709 0.242 -0.147 0.558 0.090
H -0.982 2.176 -3.343 0.642 0.352 0.226
H 0.688 1.749 -2.917 0.882 -0.281 -0.396
H 0.045 3.261 -2.338 0.359 1.433 0.268
H 0.842 -1.082 1.739 0.196 -0.396 0.956
H 1.672 -0.366 0.404 0.198 0.152 -0.094
H -0.313 -1.132 -1.056 0.238 -0.136 0.350
H 1.112 -3.382 0.456 -0.014 0.140 -0.150
H 1.166 -2.438 -2.424 -0.145 0.334 -0.842
H 2.040 -3.876 -1.703 0.493 -0.678 -0.212
H -3.262 -1.879 0.585 -1.514 -0.430 0.855
H -2.483 -0.895 -0.528 0.157 0.680 -0.705

OC[C@@H]1N[C@H]1c1ccco1

Energy above the relaxed shape: 0.958 eV

19
positions, forces
O -0.839 0.371 -3.287 0.054 -0.500 -0.739
C -1.767 0.090 -2.272 2.109 -0.447 0.819
C -1.097 0.359 -0.923 -3.228 -0.638 1.322
N -0.132 1.410 -0.935 0.050 4.087 2.562
C 0.311 0.085 -0.665 -0.878 -0.067 4.014
C 0.728 -0.231 0.754 1.331 -1.658 -3.304
C 1.749 -1.073 1.141 -0.620 0.738 2.501
C 1.637 -1.005 2.620 0.189 -0.281 -0.029
C 0.578 -0.169 2.887 1.048 -0.802 2.748
O 0.017 0.265 1.760 -0.590 0.887 -0.288
H -0.331 1.131 -3.000 0.069 0.335 0.158
H -2.020 -0.966 -2.330 -0.299 0.102 -0.132
H -2.593 0.733 -2.371 -1.419 0.576 -0.036
H -1.824 0.308 -0.022 1.372 0.023 -1.513
H -0.167 1.992 0.028 0.065 -1.676 -2.982
H 0.865 -0.319 -1.402 1.937 -1.474 -2.151
H 2.532 -1.646 0.635 -0.777 0.560 -0.179
H 2.262 -1.536 3.387 -0.791 0.758 -1.030
H 0.184 0.201 3.882 0.380 -0.522 -1.740